# Isomers (computed, gas phase, 298.15 K)

## C7H7NO3 (±0.9 kJ/mol)

isomer	enthalpy above the lowest of these (kJ/mol)
C#C[C@H]1C(=O)NC(=O)[C@@H]1OC	0.0
C#C[C@H]1C(=O)NC(=O)[C@H]1OC	6.5

## C14H16N2O4S (±4 kJ/mol)

isomer	enthalpy above the lowest of these (kJ/mol)
C=Cc1ccc(SC=O)cc1C(=O)O[C@H]1NCN[C@@H]1OC	2.3
CS(=O)(=O)[C@H]1c2[nH]c(O)cc2O[C@@H]1NCc1ccccc1	16.6
CC(=O)c1ocnc1CC(=O)[C@]1(C(C)=O)CS[C@@H]2NC[C@@H]21	0.0